Computed geometry (gas phase, Å, at the energy minimum)

22
C8H10N2O2
N 2.400 -0.834 0.083
C -1.621 -2.183 1.548
C -0.974 -0.047 0.047
C 0.183 1.953 -0.373
H -2.817 0.741 0.791
C -2.136 -0.100 0.804
H -0.733 3.529 -1.475
C 1.217 -1.096 -0.732
O -0.787 1.079 -0.754
O 0.876 1.789 0.593
H 1.346 -2.063 -1.218
H 0.604 2.737 -2.295
H -1.906 -3.033 2.155
H 2.504 -1.560 0.780
H 0.198 -3.077 0.855
C -0.082 -1.110 0.035
H 1.171 -0.350 -1.523
C -0.442 -2.205 0.819
H 2.270 0.036 0.586
C 0.255 3.101 -1.330
N -2.470 -1.151 1.550
H 0.943 3.845 -0.946
SMILES: CC(=O)Oc1cnccc1CN

26
C8H12N4OS
H -1.320 0.253 -2.669
N 0.601 0.764 5.116
C 0.806 -1.467 -2.157
S -0.916 1.027 5.721
H 1.868 -0.720 -0.439
H 0.815 -0.047 1.675
H -1.071 1.619 -0.614
C -0.243 1.005 -0.969
C -1.161 0.262 1.999
C 0.911 -1.207 -0.657
H -0.361 1.680 -3.013
H 0.685 1.549 -0.764
N -0.094 -0.065 1.242
H 0.888 -2.145 -0.101
H -1.176 -0.811 -0.332
O -2.306 0.340 1.601
H 0.661 -0.374 -4.013
C -0.219 -0.304 -0.185
N 0.497 0.501 3.853
H -0.110 -2.032 -2.356
H 1.638 -2.091 -2.484
C 0.771 -0.164 -2.948
N -1.721 0.802 4.345
H 1.724 0.359 -2.824
C -0.361 0.737 -2.465
C -0.807 0.527 3.437
SMILES: O=C(NC1CCCCC1)c1nnsn1